**Reaction energies (computed, isolated molecules, 298.15 K, ±3 kJ/mol)**

reaction: type | ΔH (kJ/mol) | Gibbs energy of reaction (kJ/mol)
- FC(F)C1CCSC1 + C = CC1CCSC1 + FCF: exchange of groups with methane | 35 | 27
- FC(F)C1CCSC1 + ClCl = FC(F)C1CSCC1Cl + Cl: chlorination of a saturated carbon | -123 | -122
- O=Cc1ccc2ccc(-c3ccccc3)nc2c1 + O[N+](=O)[O-] = O=Cc1ccc2ccc(-c3ccccc3)nc2c1[N+](=O)[O-] + O: nitration of the aromatic ring with nitric acid | -92 | -87
- O=Cc1ccc2ccc(-c3ccccc3)nc2c1 + NO = ON=Cc1ccc2ccc(-c3ccccc3)nc2c1 + O: oxime formation | -54 | -48
- CN(C)c1cncc(C(N)=O)c1 + ClCl = CN(CCl)c1cncc(C(N)=O)c1 + Cl: chlorination of a saturated carbon | -135 | -131
- CN(C)c1cncc(C(N)=O)c1 + O = CN(C)c1cncc(C(=O)O)c1 + N: hydrolysis of the C(=O)-N bond | 2 | 3
- CC(=O)NCSCOC(C)=O + ClCl = CC(=O)NC(Cl)SCOC(C)=O + Cl: chlorination of a saturated carbon | -118 | -117
- CC(=O)NCSCOC(C)=O + O = CC(=O)O + CC(=O)OCSCN: hydrolysis of the C(=O)-N bond | 22 | 11
- C=C(C)c1ccnc(B(O)O)n1 + BrBr = CC(Br)(CBr)c1ccnc(B(O)O)n1: addition of bromine to the C=C bond | -104 | -54
- C=C(C)c1ccnc(B(O)O)n1 + O = CC(C)(O)c1ccnc(B(O)O)n1: addition of water to the C=C bond | -49 | -1
- CC(=O)c1cc(N(C)C)n[nH]1 + ClCl = CC(=O)c1cc(N(C)CCl)n[nH]1 + Cl: chlorination of a saturated carbon | -139 | -136
- CC(=O)c1cc(N(C)C)n[nH]1 + CN = CN=C(C)c1cc(N(C)C)n[nH]1 + O: imine formation with methylamine | -5 | -1